Computed positions (bohr), relaxed molecules. Atoms in the order of the SMILES, hydrogens last

**C=CCC[C@H](C)OC(=O)CCCl**

Bonds of each atom but hydrogen, with their lengths:
C1: C2 2.519, H13 2.041, H14 2.047
C2: C1 2.519, C3 2.828, H15 2.052
C3: C2 2.828, C4 2.891, H16 2.064, H17 2.061
C4: C3 2.891, C5 2.862, H18 2.065, H19 2.062
C5: C4 2.862, C6 2.857, O7 2.745, H20 2.057
C6: C5 2.857, H21 2.061, H22 2.058, H23 2.056
O7: C5 2.745, C8 2.526
C8: O7 2.526, O9 2.275, C10 2.855
O9: C8 2.275
C10: C8 2.855, C11 2.855, H24 2.054, H25 2.066
C11: C10 2.855, Cl12 3.381, H26 2.051, H27 2.048
Cl12: C11 3.381

Angles: C1–C2–C3 124°, C2–C3–C4 112°, C3–C4–C5 113°, C4–C5–C6 113°, C4–C5–O7 106°, C6–C5–O7 109°, C5–O7–C8 116°, O7–C8–O9 125°, O7–C8–C10 111°, O9–C8–C10 124°, C8–C10–C11 111°, C10–C11–Cl12 111°

C5 [C@H]: H20, C6, O7 anticlockwise seen from C4

{"atoms": ["C", "C", "C", "C", "C", "C", "O", "C", "O", "C", "C", "Cl", "H", "H", "H", "H", "H", "H", "H", "H", "H", "H", "H", "H", "H", "H", "H"],
 "positions": [[2.943, 0.272, -4.604], [0.537, -0.186, -5.192], [-1.674, 1.123, -4.011], [-3.306, -0.67, -2.436], [-1.917, -1.798, -0.202], [-3.524, -3.597, 1.329], [-1.181, 0.326, 1.374], [0.839, -0.026, 2.85], [2.041, -1.954, 2.97], [1.392, 2.297, 4.415], [4.197, 2.624, 4.832], [5.73, 3.491, 1.946], [4.469, -0.751, -5.494], [3.443, 1.68, -3.205], [0.108, -1.631, -6.584], [-2.856, 1.952, -5.486], [-1.008, 2.669, -2.822], [-3.966, -2.233, -3.613], [-4.979, 0.322, -1.751], [-0.188, -2.726, -0.818], [-5.217, -2.643, 2.015], [-4.1, -5.187, 0.156], [-2.463, -4.328, 2.931], [0.563, 3.958, 3.536], [0.475, 2.022, 6.246], [4.585, 4.125, 6.175], [5.056, 0.87, 5.45]]}

**N#CCCC(=O)O/N=C/c1ccc(Cl)cc1**

Bonds of each atom but hydrogen, with their lengths:
N1: C2 2.183
C2: N1 2.183, C3 2.764
C3: C2 2.764, C4 2.884, H17 2.054, H18 2.057
C4: C3 2.884, C5 2.846, H19 2.057, H20 2.056
C5: C4 2.846, O6 2.261, O7 2.580
O6: C5 2.261
O7: C5 2.580, N8 2.669
N8: O7 2.669, C9 2.415
C9: N8 2.415, C10 2.760, H21 2.054
C10: C9 2.760, C11 2.634, C16 2.643
C11: C10 2.634, C12 2.625, H22 2.044
C12: C11 2.625, C13 2.622, H23 2.039
C13: C12 2.622, Cl14 3.262, C15 2.632
Cl14: C13 3.262
C15: C13 2.632, C16 2.614, H24 2.041
C16: C10 2.643, C15 2.614, H25 2.044

Angles: N1–C2–C3 178°, C2–C3–C4 110°, C3–C4–C5 110°, C4–C5–O6 125°, C4–C5–O7 118°, O6–C5–O7 118°, C5–O7–N8 113°, O7–N8–C9 109°, N8–C9–C10 121°, C9–C10–C11 119°, C9–C10–C16 122°, C11–C10–C16 119°, C10–C11–C12 121°, C11–C12–C13 119°, C12–C13–Cl14 120°, C12–C13–C15 121°, Cl14–C13–C15 119°, C13–C15–C16 119°, C10–C16–C15 120°

N8=C9 E: O7 and C10 on opposite sides

{"atoms": ["N", "C", "C", "C", "C", "O", "O", "N", "C", "C", "C", "C", "C", "Cl", "C", "C", "H", "H", "H", "H", "H", "H", "H", "H", "H"],
 "positions": [[4.283, -9.123, -3.036], [5.119, -7.56, -1.762], [6.108, -5.537, -0.159], [4.172, -3.415, 0.096], [5.221, -1.358, 1.759], [7.267, -1.4, 2.721], [3.735, 0.704, 2.203], [1.36, 0.585, 0.991], [0.111, 2.585, 1.515], [-2.427, 2.964, 0.499], [-3.716, 5.178, 1.113], [-6.132, 5.626, 0.189], [-7.25, 3.832, -1.362], [-10.249, 4.363, -2.531], [-5.996, 1.606, -1.996], [-3.591, 1.18, -1.065], [7.855, -4.828, -0.974], [6.58, -6.312, 1.687], [3.686, -2.623, -1.739], [2.409, -4.104, 0.899], [0.929, 4.029, 2.726], [-2.828, 6.567, 2.321], [-7.139, 7.336, 0.659], [-6.91, 0.24, -3.206], [-2.598, -0.541, -1.544]]}

**CC(=O)N[C@H](c1ccccc1)S(C)(=O)=O**

Bonds of each atom but hydrogen, with their lengths:
C1: C2 2.846, H16 2.051, H17 2.059, H18 2.055
C2: C1 2.846, O3 2.302, N4 2.580
O3: C2 2.302
N4: C2 2.580, C5 2.713, H19 1.897
C5: N4 2.713, C6 2.841, S12 3.440, H20 2.058
C6: C5 2.841, C7 2.631, C11 2.635
C7: C6 2.631, C8 2.627, H21 2.044
C8: C7 2.627, C9 2.626, H22 2.042
C9: C8 2.626, C10 2.630, H23 2.041
C10: C9 2.630, C11 2.625, H24 2.043
C11: C6 2.635, C10 2.625, H25 2.044
S12: C5 3.440, C13 3.337, O14 2.708, O15 2.716
C13: S12 3.337, H26 2.055, H27 2.052, H28 2.052
O14: S12 2.708
O15: S12 2.716

Angles: C1–C2–O3 123°, C1–C2–N4 115°, O3–C2–N4 122°, C2–N4–C5 122°, N4–C5–C6 113°, N4–C5–S12 110°, C6–C5–S12 109°, C5–C6–C7 119°, C5–C6–C11 121°, C7–C6–C11 120°, C6–C7–C8 120°, C7–C8–C9 120°, C8–C9–C10 120°, C9–C10–C11 120°, C6–C11–C10 120°, C5–S12–C13 103°, C5–S12–O14 107°, C5–S12–O15 108°, C13–S12–O14 108°, C13–S12–O15 108°, O14–S12–O15 120°

C5 [C@H]: H20, C6, S12 anticlockwise seen from N4

{"atoms": ["C", "C", "O", "N", "C", "C", "C", "C", "C", "C", "C", "S", "C", "O", "O", "H", "H", "H", "H", "H", "H", "H", "H", "H", "H", "H", "H", "H"],
 "positions": [[-2.598, -6.133, 2.241], [-1.208, -3.701, 2.745], [-0.493, -3.09, 4.846], [-0.736, -2.251, 0.664], [0.536, 0.138, 0.849], [-0.572, 2.142, -0.832], [-1.268, 4.457, 0.206], [-2.315, 6.327, -1.313], [-2.662, 5.893, -3.88], [-1.949, 3.588, -4.927], [-0.901, 1.718, -3.412], [3.869, -0.232, 0.084], [4.967, -2.368, 2.401], [5.062, 2.165, 0.491], [4.034, -1.451, -2.338], [-3.908, -6.471, 3.783], [-1.23, -7.671, 2.216], [-3.61, -6.118, 0.452], [-1.34, -2.821, -1.041], [0.496, 0.72, 2.823], [-0.987, 4.795, 2.202], [-2.855, 8.117, -0.493], [-3.474, 7.344, -5.064], [-2.191, 3.255, -6.928], [-0.281, -0.039, -4.252], [6.993, -2.502, 2.084], [4.556, -1.616, 4.265], [4.07, -4.194, 2.13]]}

**OOCCCCCc1ccccc1**

Bonds of each atom but hydrogen, with their lengths:
O1: O2 2.740, H14 1.822
O2: O1 2.740, C3 2.685
C3: O2 2.685, C4 2.860, H15 2.062, H16 2.066
C4: C3 2.860, C5 2.877, H17 2.065, H18 2.063
C5: C4 2.877, C6 2.875, H19 2.065, H20 2.065
C6: C5 2.875, C7 2.892, H21 2.067, H22 2.067
C7: C6 2.892, C8 2.842, H23 2.063, H24 2.063
C8: C7 2.842, C9 2.634, C13 2.638
C9: C8 2.634, C10 2.630, H25 2.045
C10: C9 2.630, C11 2.625, H26 2.044
C11: C10 2.625, C12 2.630, H27 2.044
C12: C11 2.630, C13 2.626, H28 2.043
C13: C8 2.638, C12 2.626, H29 2.046

Angles: O1–O2–C3 106°, O2–C3–C4 107°, C3–C4–C5 114°, C4–C5–C6 112°, C5–C6–C7 113°, C6–C7–C8 113°, C7–C8–C9 121°, C7–C8–C13 120°, C9–C8–C13 118°, C8–C9–C10 121°, C9–C10–C11 120°, C10–C11–C12 120°, C11–C12–C13 120°, C8–C13–C12 121°

{"atoms": ["O", "O", "C", "C", "C", "C", "C", "C", "C", "C", "C", "C", "C", "H", "H", "H", "H", "H", "H", "H", "H", "H", "H", "H", "H", "H", "H", "H", "H"],
 "positions": [[-4.98, 3.053, -7.559], [-4.425, 1.099, -5.72], [-1.89, 0.344, -6.18], [-1.334, -1.808, -4.38], [-1.44, -1.049, -1.607], [-0.774, -3.236, 0.137], [-0.902, -2.543, 2.942], [0.958, -0.517, 3.66], [0.177, 1.958, 4.111], [1.918, 3.84, 4.698], [4.476, 3.268, 4.843], [5.28, 0.803, 4.404], [3.533, -1.069, 3.82], [-5.123, 4.498, -6.459], [-1.713, -0.258, -8.144], [-0.619, 1.939, -5.851], [0.551, -2.521, -4.832], [-2.66, -3.346, -4.745], [-0.139, 0.521, -1.278], [-3.331, -0.355, -1.153], [-2.061, -4.812, -0.224], [1.128, -3.913, -0.308], [-2.812, -1.91, 3.398], [-0.544, -4.233, 4.07], [-1.813, 2.414, 3.994], [1.273, 5.749, 5.041], [5.833, 4.726, 5.302], [7.265, 0.338, 4.529], [4.171, -2.985, 3.49]]}

**NCC#CCc1ccc(N)cc1**

Bonds of each atom but hydrogen, with their lengths:
N1: C2 2.765, H13 1.912, H14 1.911
C2: N1 2.765, C3 2.777, H15 2.058, H16 2.059
C3: C2 2.777, C4 2.282
C4: C3 2.282, C5 2.770
C5: C4 2.770, C6 2.856, H17 2.063, H18 2.062
C6: C5 2.856, C7 2.630, C12 2.631
C7: C6 2.630, C8 2.623, H19 2.047
C8: C7 2.623, C9 2.636, H20 2.046
C9: C8 2.636, N10 2.643, C11 2.637
N10: C9 2.643, H21 1.901, H22 1.903
C11: C9 2.637, C12 2.623, H23 2.046
C12: C6 2.631, C11 2.623, H24 2.046

Angles: N1–C2–C3 115°, C2–C3–C4 177°, C3–C4–C5 179°, C4–C5–C6 112°, C5–C6–C7 121°, C5–C6–C12 121°, C7–C6–C12 118°, C6–C7–C8 121°, C7–C8–C9 120°, C8–C9–N10 121°, C8–C9–C11 119°, N10–C9–C11 121°, C9–C11–C12 120°, C6–C12–C11 121°

{"atoms": ["N", "C", "C", "C", "C", "C", "C", "C", "C", "N", "C", "C", "H", "H", "H", "H", "H", "H", "H", "H", "H", "H", "H", "H"],
 "positions": [[3.455, -2.895, -6.654], [3.295, -4.957, -4.819], [2.72, -4.173, -2.218], [2.243, -3.434, -0.112], [1.632, -2.498, 2.422], [-0.038, -0.182, 2.354], [-2.658, -0.405, 2.327], [-4.2, 1.714, 2.224], [-3.148, 4.13, 2.141], [-4.692, 6.275, 2.169], [-0.522, 4.365, 2.164], [1.002, 2.233, 2.268], [1.81, -1.92, -6.644], [4.796, -1.657, -6.088], [5.082, -5.978, -4.843], [1.856, -6.28, -5.465], [3.383, -2.06, 3.422], [0.699, -3.995, 3.489], [-3.512, -2.264, 2.383], [-6.235, 1.498, 2.22], [-6.437, 5.982, 1.475], [-3.895, 7.813, 1.382], [0.327, 6.226, 2.119], [3.036, 2.456, 2.279]]}

**NCSSCc1ccncc1**

Bonds of each atom but hydrogen, with their lengths:
N1: C2 2.702, H12 1.912, H13 1.912
C2: N1 2.702, S3 3.504, H14 2.053, H15 2.058
S3: C2 3.504, S4 3.833
S4: S3 3.833, C5 3.455
C5: S4 3.455, C6 2.823, H16 2.063, H17 2.054
C6: C5 2.823, C7 2.626, C11 2.633
C7: C6 2.626, C8 2.629, H18 2.043
C8: C7 2.629, N9 2.520, H19 2.044
N9: C8 2.520, C10 2.528
C10: N9 2.528, C11 2.621, H20 2.046
C11: C6 2.633, C10 2.621, H21 2.045

Angles: N1–C2–S3 117°, C2–S3–S4 102°, S3–S4–C5 103°, S4–C5–C6 113°, C5–C6–C7 121°, C5–C6–C11 121°, C7–C6–C11 117°, C6–C7–C8 119°, C7–C8–N9 124°, C8–N9–C10 117°, N9–C10–C11 124°, C6–C11–C10 119°

{"atoms": ["N", "C", "S", "S", "C", "C", "C", "C", "N", "C", "C", "H", "H", "H", "H", "H", "H", "H", "H", "H", "H"],
 "positions": [[-4.869, 2.372, 1.708], [-4.172, 0.004, 0.608], [-3.121, -2.504, 2.818], [-0.229, -0.804, 4.673], [2.538, -1.662, 2.791], [2.386, -0.701, 0.141], [1.797, -2.307, -1.852], [1.535, -1.303, -4.268], [1.822, 1.141, -4.811], [2.412, 2.67, -2.886], [2.707, 1.853, -0.413], [-3.358, 3.172, 2.565], [-6.23, 2.142, 3.031], [-2.679, 0.288, -0.772], [-5.789, -0.862, -0.326], [4.114, -0.809, 3.814], [2.743, -3.705, 2.84], [1.518, -4.306, -1.533], [1.063, -2.522, -5.84], [2.652, 4.647, -3.353], [3.158, 3.194, 1.064]]}

**C#CCCOCc1ccc(C#N)cc1**

Bonds of each atom but hydrogen, with their lengths:
C1: C2 2.276, H15 2.008
C2: C1 2.276, C3 2.763
C3: C2 2.763, C4 2.867, H16 2.060, H17 2.061
C4: C3 2.867, O5 2.669, H18 2.068, H19 2.071
O5: C4 2.669, C6 2.659
C6: O5 2.659, C7 2.855, H20 2.072, H21 2.060
C7: C6 2.855, C8 2.633, C14 2.633
C8: C7 2.633, C9 2.623, H22 2.044
C9: C8 2.623, C10 2.637, H23 2.042
C10: C9 2.637, C11 2.710, C13 2.637
C11: C10 2.710, N12 2.188
N12: C11 2.188
C13: C10 2.637, C14 2.622, H24 2.041
C14: C7 2.633, C13 2.622, H25 2.044

Angles: C1–C2–C3 179°, C2–C3–C4 112°, C3–C4–O5 108°, C4–O5–C6 113°, O5–C6–C7 113°, C6–C7–C8 120°, C6–C7–C14 120°, C8–C7–C14 120°, C7–C8–C9 121°, C8–C9–C10 120°, C9–C10–C11 120°, C9–C10–C13 120°, C11–C10–C13 120°, C10–C11–N12 180°, C10–C13–C14 120°, C7–C14–C13 120°

{"atoms": ["C", "C", "C", "C", "O", "C", "C", "C", "C", "C", "C", "N", "C", "C", "H", "H", "H", "H", "H", "H", "H", "H", "H", "H", "H"],
 "positions": [[-1.425, -6.882, 0.186], [-0.824, -5.927, -1.791], [-0.128, -4.725, -4.179], [0.434, -1.931, -3.87], [2.653, -1.697, -2.406], [3.173, 0.82, -1.723], [1.413, 1.828, 0.287], [0.92, 4.41, 0.442], [-0.627, 5.364, 2.333], [-1.714, 3.713, 4.079], [-3.333, 4.682, 6.024], [-4.638, 5.464, 7.597], [-1.242, 1.123, 3.925], [0.323, 0.192, 2.039], [-1.951, -7.747, 1.92], [1.531, -5.659, -4.967], [-1.668, -4.952, -5.53], [-1.156, -0.986, -2.946], [0.725, -1.06, -5.726], [3.115, 2.058, -3.383], [5.105, 0.818, -1.007], [1.747, 5.686, -0.924], [-1.01, 7.366, 2.457], [-2.101, -0.141, 5.278], [0.679, -1.815, 1.889]]}